## Bond lengths and angles, calculated (gas phase, atoms numbered as in the SMILES, hydrogens last)

### NC(=O)c1nc2ccc(Br)cc2[nH]1

bond: length (Å)
- N1-C2: 1.345
- C2=O3: 1.220
- C2-C4: 1.484
- C4:N5: 1.309
- N5:C6: 1.383
- C6:C7: 1.397
- C7:C8: 1.383
- C8:C9: 1.406
- C9-Br10: 1.890
- C9:C11: 1.382
- C11:C12: 1.394
- C12:N13: 1.372
- N13:C4: 1.360
- C12:C6: 1.408

angle: value (degrees)
- N1-C2-O3: 125.8
- N1-C2-C4: 113.8
- O3-C2-C4: 120.4
- C2-C4-N5: 126.5
- C2-C4-N13: 119.5
- N5-C4-N13: 114.0
- C4-N5-C6: 104.2
- N5-C6-C7: 129.8
- N5-C6-C12: 110.2
- C7-C6-C12: 120.0
- C6-C7-C8: 118.1
- C7-C8-C9: 120.5
- C8-C9-Br10: 118.3
- C8-C9-C11: 123.1

### NC(=O)c1nc2ccc(C(F)(F)F)cc2[nH]1

bond: length (Å)
- N1-C2: 1.344
- C2=O3: 1.219
- C2-C4: 1.485
- C4:N5: 1.310
- N5:C6: 1.382
- C6:C7: 1.397
- C7:C8: 1.381
- C8:C9: 1.408
- C9-C10: 1.500
- C10-F11: 1.342
- C10-F12: 1.338
- C10-F13: 1.337
- C9:C14: 1.384
- C14:C15: 1.391
- C15:N16: 1.373
- N16:C4: 1.358
- C15:C6: 1.409

angle: value (degrees)
- N1-C2-O3: 125.9
- N1-C2-C4: 113.9
- O3-C2-C4: 120.3
- C2-C4-N5: 126.5
- C2-C4-N16: 119.4
- N5-C4-N16: 114.1
- C4-N5-C6: 104.2
- N5-C6-C7: 129.7
- N5-C6-C15: 110.2
- C7-C6-C15: 120.1
- C6-C7-C8: 117.9
- C7-C8-C9: 121.1
- C8-C9-C10: 118.8
- C8-C9-C14: 122.3

### NC(=O)c1nc2ccc(C=O)cc2[nH]1

bond: length (Å)
- N1-C2: 1.344
- C2=O3: 1.219
- C2-C4: 1.486
- C4:N5: 1.311
- N5:C6: 1.381
- C6:C7: 1.397
- C7:C8: 1.382
- C8:C9: 1.409
- C9-C10: 1.477
- C10=O11: 1.210
- C9:C12: 1.390
- C12:C13: 1.387
- C13:N14: 1.374
- N14:C4: 1.357
- C13:C6: 1.413

angle: value (degrees)
- N1-C2-O3: 125.9
- N1-C2-C4: 113.8
- O3-C2-C4: 120.3
- C2-C4-N5: 126.3
- C2-C4-N14: 119.5
- N5-C4-N14: 114.2
- C4-N5-C6: 104.2
- N5-C6-C7: 129.5
- N5-C6-C13: 110.2
- C7-C6-C13: 120.3
- C6-C7-C8: 117.4
- C7-C8-C9: 121.6
- C8-C9-C10: 118.8
- C8-C9-C12: 121.8

### NC(=O)c1nc2ccc(CO)cc2[nH]1

bond: length (Å)
- N1-C2: 1.345
- C2=O3: 1.220
- C2-C4: 1.483
- C4:N5: 1.310
- N5:C6: 1.384
- C6:C7: 1.397
- C7:C8: 1.382
- C8:C9: 1.411
- C9-C10: 1.509
- C10-O11: 1.416
- C9:C12: 1.386
- C12:C13: 1.393
- C13:N14: 1.374
- N14:C4: 1.359
- C13:C6: 1.408

angle: value (degrees)
- N1-C2-O3: 125.7
- N1-C2-C4: 113.7
- O3-C2-C4: 120.6
- C2-C4-N5: 126.3
- C2-C4-N14: 119.6
- N5-C4-N14: 114.0
- C4-N5-C6: 104.2
- N5-C6-C7: 129.9
- N5-C6-C13: 110.3
- C7-C6-C13: 119.8
- C6-C7-C8: 117.7
- C7-C8-C9: 122.1
- C8-C9-C10: 119.1
- C8-C9-C12: 120.8

### NCc1ccc2nc(C(F)(F)F)[nH]c2c1

bond: length (Å)
- N1-C2: 1.460
- C2-C3: 1.510
- C3:C4: 1.412
- C4:C5: 1.381
- C5:C6: 1.397
- C6:N7: 1.386
- N7:C8: 1.301
- C8-C9: 1.498
- C9-F10: 1.327
- C9-F11: 1.344
- C9-F12: 1.331
- C8:N13: 1.365
- N13:C14: 1.378
- C14:C15: 1.393
- C15:C3: 1.385
- C14:C6: 1.403

angle: value (degrees)
- N1-C2-C3: 111.8
- C2-C3-C4: 118.9
- C2-C3-C15: 120.5
- C4-C3-C15: 120.6
- C3-C4-C5: 122.3
- C4-C5-C6: 117.6
- C5-C6-N7: 129.8
- C5-C6-C14: 119.7
- N7-C6-C14: 110.5
- C6-N7-C8: 103.9
- N7-C8-C9: 124.3
- N7-C8-N13: 114.5
- C9-C8-N13: 121.1
- C8-C9-F10: 112.0

### NCc1ccc2nc(C=O)[nH]c2c1

bond: length (Å)
- N1-C2: 1.459
- C2-C3: 1.510
- C3:C4: 1.414
- C4:C5: 1.380
- C5:C6: 1.400
- C6:N7: 1.380
- N7:C8: 1.313
- C8-C9: 1.463
- C9=O10: 1.213
- C8:N11: 1.365
- N11:C12: 1.372
- C12:C13: 1.395
- C13:C3: 1.384
- C12:C6: 1.408

angle: value (degrees)
- N1-C2-C3: 111.9
- C2-C3-C4: 118.7
- C2-C3-C13: 120.6
- C4-C3-C13: 120.7
- C3-C4-C5: 122.3
- C4-C5-C6: 117.6
- C5-C6-N7: 129.8
- C5-C6-C12: 119.7
- N7-C6-C12: 110.5
- C6-N7-C8: 104.2
- N7-C8-C9: 124.8
- N7-C8-N11: 113.7
- C9-C8-N11: 121.4
- C8-C9-O10: 122.2